Computed conformers of CC(C)(C)c1cccc2cc([N+](=O)[O-])[nH]c12 (isolated molecules, atoms numbered as in the SMILES, hydrogens last, from a machine-learned potential, ±0.004 eV):

conformer,shape,ΔE (eV)
1,C1-C2-C5-C6 -119°; C10-C11-N12-O13 180°,0.000
2,C1-C2-C5-C6 180°; C10-C11-N12-O13 180°,0.072